Distorted molecules: calculated positions (Å) and forces (eV/Å, ±0.009); atoms in the order of the SMILES, hydrogens last

## CC[C@@H]1CC[C@@H](C(C)=O)C1

Energy above the relaxed shape: 0.362 eV

26
positions, forces
C -2.119 2.379 -1.079 -0.025 0.020 0.096
C -2.098 0.860 -1.193 1.140 1.558 5.641
C -0.773 0.248 -0.774 0.019 0.057 0.142
C -0.718 -1.272 -0.894 -0.022 0.007 0.011
C 0.549 -1.653 -0.128 0.021 -0.018 -0.002
C 0.657 -0.594 1.013 0.007 0.031 -0.024
C 2.068 -0.040 1.036 -0.010 -0.053 0.023
C 3.130 -0.971 1.571 0.026 0.021 -0.028
O 2.341 1.068 0.630 0.006 0.023 -0.013
C -0.406 0.468 0.697 0.009 -0.026 -0.051
H -1.980 2.699 -0.047 0.002 0.026 0.001
H -3.065 2.790 -1.430 0.015 -0.013 0.005
H -1.320 2.821 -1.672 0.022 0.012 -0.019
H -2.290 0.604 -2.100 -1.228 -1.647 -5.924
H -2.893 0.431 -0.575 0.029 0.030 0.100
H 0.027 0.675 -1.391 0.002 -0.006 -0.002
H -1.598 -1.697 -0.403 0.005 -0.001 -0.004
H -0.709 -1.622 -1.926 0.010 -0.014 -0.006
H 1.412 -1.571 -0.793 -0.004 0.003 0.002
H 0.531 -2.672 0.253 -0.004 0.007 -0.001
H 0.474 -1.070 1.977 -0.001 -0.013 0.016
H 3.057 -1.949 1.095 -0.003 0.008 0.008
H 4.116 -0.546 1.408 -0.024 -0.013 0.006
H 2.967 -1.119 2.639 -0.001 -0.002 0.014
H -1.295 0.295 1.309 0.001 0.000 0.003
H -0.038 1.470 0.898 0.008 0.004 0.009

## CC(=O)CCC(=O)OC(=O)CCCl

Energy above the relaxed shape: 0.195 eV

24
positions, forces
C -1.072 3.081 -1.445 0.479 -0.548 -0.232
C -0.124 2.036 -0.834 -1.362 0.569 -0.924
O -0.014 0.948 -1.350 0.279 -0.309 0.046
C 0.597 2.417 0.417 0.809 -0.371 -0.715
C 1.453 1.238 0.879 0.288 1.646 0.548
C 0.621 0.092 1.223 -1.533 -1.429 0.293
O -0.533 0.142 1.588 0.853 -0.051 -0.170
O 1.311 -1.093 1.121 0.035 0.789 0.131
C 0.626 -2.292 1.065 -0.366 0.092 -0.504
O 1.071 -3.227 1.642 0.052 -0.334 0.204
C -0.577 -2.317 0.145 -0.053 1.025 -1.044
C -0.784 -3.663 -0.487 1.205 -0.829 0.937
Cl 0.510 -4.026 -1.677 -0.111 0.031 0.104
H -0.510 4.001 -1.595 -0.060 0.113 -0.112
H -1.463 2.704 -2.413 0.217 0.280 0.747
H -1.878 3.310 -0.748 -0.028 -0.103 -0.053
H 1.212 3.297 0.171 -0.132 -0.241 0.315
H -0.146 2.693 1.138 -0.260 0.216 0.531
H 1.957 1.562 1.796 0.224 -0.250 -0.130
H 2.177 0.952 0.141 0.368 -0.046 -0.230
H -0.508 -1.522 -0.660 0.087 -0.805 1.028
H -1.461 -2.080 0.729 -0.074 0.106 0.203
H -0.743 -4.458 0.277 0.029 0.363 -0.426
H -1.699 -3.729 -1.008 -0.944 0.085 -0.550

## N/C=C\C(=O)CCF

Energy above the relaxed shape: 1.114 eV

16
positions, forces
N -2.856 0.163 0.030 -1.219 5.189 -1.010
C -2.023 1.176 -0.138 -2.498 2.003 -0.686
C -0.709 1.164 -0.185 2.880 -0.324 0.256
C 0.047 -0.024 0.013 -0.025 -3.033 -0.788
O -0.506 -1.139 0.206 0.387 1.227 0.156
C 1.567 -0.028 -0.142 -1.416 0.677 4.127
C 2.222 -1.350 0.276 -0.745 0.794 -3.810
F 3.573 -1.134 0.164 0.810 -0.219 0.201
H -3.810 0.211 0.110 -2.060 0.481 0.094
H -2.406 -0.590 0.164 3.434 -7.519 1.381
H -2.509 2.108 -0.348 -0.204 0.487 0.076
H -0.106 2.024 -0.385 -0.323 0.654 -0.064
H 1.837 0.742 0.616 0.302 -0.325 -0.208
H 1.864 0.430 -1.022 0.716 0.164 -2.071
H 1.998 -1.666 1.255 -0.464 -0.396 0.963
H 1.916 -2.065 -0.544 0.424 0.140 1.384

## C=C[C@@H]([SiH3])C[C@@H](C=C)c1ccc(C#N)cc1

Energy above the relaxed shape: 2.158 eV

33
positions, forces
C 0.905 -3.522 -1.500 -5.605 -8.419 -1.500
C 1.457 -2.540 -1.022 2.944 7.596 4.207
C 1.300 -2.013 0.421 -0.828 1.031 -0.108
Si 2.835 -2.257 1.349 2.877 -1.118 -1.536
C 0.945 -0.446 0.586 -0.714 -2.620 -2.369
C -0.464 -0.255 -0.044 1.259 2.992 0.006
C -1.547 -0.914 0.646 -1.013 0.666 3.678
C -2.342 -1.866 0.221 0.851 -0.621 -2.886
C -0.681 1.297 -0.141 -0.890 -1.104 -1.724
C -0.872 1.895 -1.425 0.194 0.710 2.364
C -1.085 3.243 -1.555 -0.659 1.401 4.582
C -1.254 4.122 -0.354 2.309 -7.035 1.152
C -1.373 5.457 -0.452 -1.082 4.921 -0.379
N -1.572 6.615 -0.533 0.439 -1.572 0.101
C -1.001 3.454 0.969 -0.763 1.072 -3.020
C -0.794 2.064 0.989 0.382 1.132 0.994
H 0.992 -3.889 -2.516 0.171 0.226 0.057
H 0.169 -4.187 -0.831 1.715 1.461 -1.466
H 2.050 -1.872 -1.622 0.455 0.044 -0.315
H 0.490 -2.527 0.956 0.104 -0.222 -0.307
H 4.018 -1.521 0.659 -0.956 -0.351 0.351
H 2.886 -1.823 2.682 -0.373 0.578 1.521
H 3.282 -3.694 1.322 -0.287 0.346 0.079
H 1.653 0.136 0.001 0.130 0.196 0.191
H 0.965 -0.192 1.614 0.046 0.392 0.971
H -0.436 -0.606 -1.046 0.192 -0.429 -0.999
H -1.760 -0.586 1.718 0.583 -0.259 -1.302
H -2.204 -2.202 -0.836 -0.304 0.019 0.959
H -3.056 -2.350 0.814 -0.944 -0.383 0.696
H -0.876 1.340 -2.298 0.215 -1.285 -1.422
H -1.232 3.718 -2.447 -0.259 0.878 -2.371
H -0.997 4.078 1.862 -0.092 -0.344 -0.205
H -0.628 1.586 1.950 -0.093 0.103 -0.001

## C[C@@H]1N[C@H]1Cc1ccccc1

Energy above the relaxed shape: 0.286 eV

24
positions, forces
C 0.036 2.997 1.660 0.473 -1.944 0.296
C -0.172 1.709 0.883 -0.039 0.142 0.388
N -1.436 1.567 0.143 -0.312 0.826 1.569
C -1.173 0.696 1.302 0.415 0.223 0.199
C -0.926 -0.798 1.104 -1.757 0.352 -0.397
C -0.121 -1.164 -0.098 -1.476 -0.046 -0.285
C 1.230 -1.291 -0.020 0.764 0.197 1.476
C 2.003 -1.600 -1.104 0.144 -0.172 -0.906
C 1.419 -1.802 -2.330 -1.479 -0.058 -0.531
C 0.012 -1.703 -2.433 0.296 -0.228 -1.674
C -0.739 -1.396 -1.330 -0.257 0.335 0.288
H 0.766 2.804 2.460 -0.166 0.256 -0.231
H 0.379 3.757 1.019 0.553 1.019 -0.744
H -0.881 3.300 2.090 -0.928 0.323 0.483
H 0.710 1.311 0.390 -0.050 0.060 0.003
H -1.244 1.063 -0.674 0.193 -0.895 -1.493
H -1.776 0.930 2.197 0.239 -0.105 -0.605
H -0.440 -1.180 1.975 0.178 -0.313 0.727
H -1.962 -1.239 1.031 1.099 0.073 0.104
H 1.676 -1.153 0.957 0.214 0.041 -0.052
H 3.053 -1.677 -1.038 0.981 -0.072 0.304
H 1.983 -2.051 -3.207 0.287 -0.020 -0.130
H -0.520 -1.835 -3.414 0.811 0.032 1.070
H -1.808 -1.302 -1.438 -0.182 -0.025 0.141

## COC(=O)COC(=S)CCN

Energy above the relaxed shape: 4.599 eV

22
positions, forces
C -1.700 -2.825 2.067 12.145 1.117 -8.857
O -1.660 -1.469 2.160 -1.243 1.743 -1.178
C -0.789 -0.923 1.334 -0.005 6.463 2.636
O 0.183 -1.289 0.807 1.637 -3.038 -1.847
C -0.888 0.704 1.538 -4.596 -3.334 -9.108
O -0.082 1.458 0.547 -0.384 -1.575 2.253
C -0.310 1.253 -0.714 -0.670 1.327 -3.444
S -1.655 0.701 -1.524 0.365 -0.500 1.334
C 0.748 1.934 -1.706 -0.435 -1.292 7.477
C 1.578 0.935 -2.272 0.869 -4.874 1.188
N 2.369 0.057 -1.243 -3.013 -0.334 -2.845
H -1.692 -3.238 0.982 -0.816 0.804 1.938
H -2.201 -3.190 2.702 -7.586 -4.946 8.172
H -0.526 -3.088 2.385 -2.779 -0.245 -0.679
H -1.997 0.876 1.392 1.267 0.417 -0.074
H -0.650 0.961 2.403 2.657 2.271 7.361
H 0.181 2.466 -2.288 -2.897 2.655 -3.821
H 1.229 2.656 -1.033 0.708 -0.195 -0.313
H 1.060 0.167 -2.844 -0.404 0.503 -0.250
H 2.233 1.414 -2.873 2.567 1.047 -2.126
H 2.870 0.767 -0.817 1.086 0.872 2.270
H 1.624 -0.444 -0.695 1.529 1.112 -0.084